Reaction energies, calculated (isolated molecules, 298.15 K, ±0.8 kcal/mol):

| reaction | type | heat of reaction (kcal/mol) |
| --- | --- | --- |
| ClC[SiH2]OCCc1ccccc1 + O[N+](=O)[O-] → O=[N+]([O-])c1cccc(CCO[SiH2]CCl)c1 + O | nitration of the aromatic ring with nitric acid | -30.1 |
| ClC[SiH2]OCCc1ccccc1 + ClCl → ClC[SiH2]OCCc1cccc(Cl)c1 + Cl | chlorination of the aromatic ring | -29.3 |
| ClC[SiH2]OCCc1ccccc1 + O[N+](=O)[O-] → O=[N+]([O-])c1ccccc1CCO[SiH2]CCl + O | nitration of the aromatic ring with nitric acid | -27.7 |
| ClC[SiH2]OCCc1ccccc1 + C → CCc1ccccc1 + CO[SiH2]CCl | exchange of groups with methane | 8.2 |